Distorted molecules, calculated positions (pm) and forces (nN, ±0.014). Atoms in the order of the SMILES, hydrogens last

C[C@H](N=O)C(C)(C)C

Energy above the relaxed shape: 1316 zJ

{"atoms": ["C", "C", "N", "O", "C", "C", "C", "C", "H", "H", "H", "H", "H", "H", "H", "H", "H", "H", "H", "H", "H"],
 "positions": [[-185.8, -34.9, -91.4], [-34.3, 25.1, -82.8], [24.7, -46.1, -200.2], [13.9, 14.9, -300.3], [42.1, 14.7, 24.1], [178.9, 59.6, -7.5], [-31.5, 106.6, 132.5], [24.7, -135.0, 53.3], [-194.8, -147.2, -68.4], [-246.8, -30.8, -168.9], [-243.9, 21.8, 0.6], [-63.9, 123.4, -126.2], [233.8, -25.2, -73.0], [226.1, 59.3, 85.5], [151.8, 171.6, -45.5], [-104.6, 67.4, 181.6], [-46.1, 201.2, 93.3], [52.6, 96.4, 248.2], [126.3, -143.3, 167.6], [-36.4, -170.1, 111.5], [79.2, -198.1, 13.0]],
 "forces": [[2.552, -1.779, 12.693], [-13.183, 2.024, -16.642], [0.676, -1.78, 2.232], [-0.13, 1.571, -3.638], [-0.359, -3.11, 11.194], [-0.064, 0.734, -3.093], [14.007, -2.161, 2.039], [11.312, 13.991, 6.238], [0.969, 2.407, 0.242], [-2.903, 2.193, -6.822], [2.002, -2.424, -3.562], [1.751, 0.278, 0.915], [-1.925, 4.235, 1.347], [2.149, 0.833, 2.112], [2.997, -4.102, 0.441], [-8.127, -4.003, 3.28], [-0.187, 3.172, -0.367], [-3.141, 1.62, -5.539], [-3.351, 0.383, -3.497], [-12.21, -5.067, 8.665], [7.166, -9.018, -8.238]]}

C#CC/C(O)=C/CC(=O)O

Energy above the relaxed shape: 1266 zJ

{"atoms": ["C", "C", "C", "C", "O", "C", "C", "C", "O", "O", "H", "H", "H", "H", "H", "H", "H", "H"],
 "positions": [[-125.2, -338.3, -1.9], [-96.4, -247.5, 62.6], [-32.1, -148.3, 166.1], [8.3, -35.4, 95.8], [71.6, 51.5, 194.5], [32.0, -32.9, -60.2], [110.8, 95.9, -100.1], [7.1, 213.9, -86.4], [25.1, 286.8, 15.9], [-25.5, 284.5, -193.5], [-144.0, -430.4, -53.7], [-136.9, -133.8, 208.7], [39.9, -195.6, 230.1], [59.8, 142.9, 139.6], [-12.2, -92.2, -104.8], [203.6, 116.0, -68.0], [107.8, 94.2, -218.9], [-58.9, 346.1, -166.2]],
 "forces": [[-2.888, -9.296, -6.213], [6.237, 8.377, 8.141], [-9.707, -6.517, -2.576], [6.668, 4.401, -7.222], [-3.036, 3.344, -7.917], [12.846, 19.271, 24.779], [-12.731, -3.043, -9.942], [9.822, 5.348, 5.021], [-2.998, -3.905, -0.893], [14.242, -33.048, -15.229], [-0.264, 0.908, 0.054], [2.716, 0.959, 1.726], [0.172, -0.187, 0.477], [1.276, -3.252, 3.441], [-11.546, -15.785, -13.143], [4.627, 1.133, 2.885], [1.344, -0.439, 3.467], [-16.781, 31.729, 13.144]]}

C#C/C=C\CCC#C

Energy above the relaxed shape: 230 zJ

{"atoms": ["C", "C", "C", "C", "C", "C", "C", "C", "H", "H", "H", "H", "H", "H", "H", "H"],
 "positions": [[58.4, 40.5, -352.4], [84.0, -16.5, -243.3], [117.7, -95.4, -130.1], [71.1, -58.9, -13.1], [19.3, 80.0, 22.7], [-114.4, 65.1, 88.0], [-103.3, -15.0, 224.3], [-103.8, -75.3, 336.7], [33.4, 82.9, -448.7], [157.9, -196.5, -145.9], [100.7, -130.7, 69.8], [79.2, 130.3, 98.7], [7.7, 137.5, -72.8], [-157.0, 152.6, 113.4], [-191.8, -3.1, 30.4], [-68.7, -114.8, 420.0]],
 "forces": [[1.07, -2.675, 4.669], [-0.52, 2.729, -7.281], [-0.913, -1.154, -2.727], [2.52, 0.168, 5.584], [-0.527, -1.682, -1.728], [-1.944, -9.507, 1.902], [-0.112, -1.829, 4.402], [-1.207, 6.743, -12.946], [0.236, -0.242, 1.158], [-0.101, 1.099, 0.0], [-1.413, 1.843, -1.134], [0.849, -0.023, -0.845], [0.472, -0.344, 1.621], [-2.496, 4.898, 0.943], [2.509, 2.662, 1.018], [1.574, -2.69, 5.359]]}

COc1ccc([C@H]2C(=O)N[C@@H]2[S@](C)=O)cc1

Energy above the relaxed shape: 1814 zJ

{"atoms": ["C", "O", "C", "C", "C", "C", "C", "C", "O", "N", "C", "S", "C", "O", "C", "C", "H", "H", "H", "H", "H", "H", "H", "H", "H", "H", "H", "H", "H"],
 "positions": [[139.6, 368.5, -258.9], [218.9, 275.6, -190.7], [171.9, 182.6, -142.7], [224.5, 81.4, -76.0], [146.3, -34.7, -23.5], [8.0, -62.4, -45.6], [-75.6, -161.9, 25.5], [-22.4, -316.3, -18.6], [16.3, -372.1, -111.8], [-2.7, -326.8, 132.8], [-40.4, -192.9, 145.3], [-207.8, -212.2, 245.8], [-232.3, -25.6, 268.5], [-179.6, -260.2, 371.4], [-64.6, 57.5, -123.0], [-9.0, 175.4, -168.4], [109.0, 352.5, -349.3], [67.6, 424.1, -182.3], [251.5, 456.0, -287.1], [316.3, 88.6, -72.4], [203.5, -118.1, 21.4], [-164.5, -158.5, -31.9], [28.6, -399.5, 175.6], [21.6, -137.4, 225.3], [-126.2, 9.3, 312.8], [-333.4, -19.1, 319.6], [-237.1, 31.6, 172.4], [-163.3, 39.6, -140.4], [-37.1, 249.1, -221.1]],
 "forces": [[8.764, 11.144, 9.647], [10.069, 16.402, -9.312], [-21.142, -16.103, 6.448], [-13.931, -4.899, 1.236], [-1.329, -0.591, -1.796], [3.187, 9.569, -2.449], [1.97, 1.884, -19.985], [0.691, 4.321, 8.579], [0.373, -2.707, -3.143], [-3.003, 5.062, -13.799], [-0.603, -3.004, 22.834], [-2.043, 6.907, -10.928], [2.22, -0.053, -0.701], [2.519, -4.454, 10.867], [5.75, -1.02, 1.903], [11.015, -12.449, 8.76], [-3.382, -3.15, -7.81], [2.422, -2.006, -3.124], [-6.002, -3.098, 1.206], [14.743, -0.378, 1.712], [-0.181, 1.243, 0.027], [-3.486, 0.358, 1.748], [4.114, -8.05, 6.824], [-1.133, -0.269, -3.094], [-4.673, -0.947, -0.056], [2.837, 0.644, 0.078], [-0.311, -1.231, 0.768], [-4.609, -0.66, -0.712], [-4.844, 7.531, -5.724]]}